# Calculated conformers (gas phase, atoms numbered as in the SMILES, hydrogens last, ±0.004 eV)

## C#CCC/N=C/C(C)=O

conformer: shape | relative energy (eV)
- 1: C2-C3-C4-N5 -67°; C3-C4-N5-C6 112°; N5-C6-C7-C8 3° | 0.000
- 2: C2-C3-C4-N5 177°; C3-C4-N5-C6 127°; N5-C6-C7-C8 3° | 0.020
- 3: C2-C3-C4-N5 65°; C3-C4-N5-C6 124°; N5-C6-C7-C8 1° | 0.064

## c1ccc(C[C@]23CCC[C@@H]2CC3)nc1

- 1: C3-C4-C5-C6 95°; C4-C5-C6-C7 -77° | 0.000
- 2: C3-C4-C5-C6 -96°; C4-C5-C6-C7 -79° | 0.002
- 3: C3-C4-C5-C6 91°; C4-C5-C6-C7 164° | 0.085
- 4: C3-C4-C5-C6 105°; C4-C5-C6-C7 36° | 0.123

## CC(C)(C)C(C)(C)c1c[nH]c(OCBr)c1/C=N/C1CC1

- 1: C1-C2-C5-C6 72°; C2-C5-C8-C9 -98°; N10-C11-O12-C13 108°; C11-O12-C13-Br14 -73°; C11-C15-C16-N17 22° | 0.000
- 2: C1-C2-C5-C6 -172°; C2-C5-C8-C9 -92°; N10-C11-O12-C13 -105°; C11-O12-C13-Br14 75°; C11-C15-C16-N17 -26° | 0.003
- 3: C1-C2-C5-C6 -51°; C2-C5-C8-C9 -92°; N10-C11-O12-C13 -108°; C11-O12-C13-Br14 -165°; C11-C15-C16-N17 -21° | 0.177
- 4: C1-C2-C5-C6 168°; C2-C5-C8-C9 12°; N10-C11-O12-C13 -106°; C11-O12-C13-Br14 77°; C11-C15-C16-N17 -29° | 0.203